## Reaction energies (computed, gas phase, 298.15 K, ±3 kJ/mol)

reaction,reaction enthalpy (kJ/mol),Gibbs energy of reaction (kJ/mol)
O=CCC(O)F = O=CC=CF + O,75,27
O=CCC(O)F + OO = O=C(O)CC(O)F + O,-374,-368
O=CCC(O)F + NO = ON=CCC(O)F + O,-54,-48
O=CCC(O)F + C = C=O + CCC(O)F,42,36
O=CCC(O)F + CN = CN=CCC(O)F + O,-30,-25
O=CCC(O)F + ClCl = O=CC(Cl)C(O)F + Cl,-103,-101
O=CCC(O)F + CO = COC(O)CC(O)F,-62,-7
O=CCC(O)F + C#N = N#CC(O)CC(O)F,-57,-11
N#CCNC(=O)OCF + O = N#CCNC(=O)O + OCF,0,-6
N#CCNC(=O)OCF + O = N#CCN + O=C(O)OCF,25,21
N#CCNC(=O)OCF + ClCl = N#CCNC(=O)OC(F)Cl + Cl,-117,-115
N#CCNC(=O)OCF + ClCl = N#CC(Cl)NC(=O)OCF + Cl,-104,-101
N#CCNC(=O)OCF + O = NC(=O)CNC(=O)OCF,-95,-46
N#CCNC(=O)OCF + C = C#N + CCNC(=O)OCF,16,13
N#CCNC(=O)OCF + C = CC#N + CNC(=O)OCF,-9,-17
C=CCC(C)CN(C)C + ClCl = C=CCC(CCl)CN(C)C + Cl,-124,-121
C=CCC(C)CN(C)C + Cl = CC(CCCCl)CN(C)C,-61,-13
C=CCC(C)CN(C)C + BrBr = CC(CC(Br)CBr)CN(C)C,-125,-75
C=CCC(C)CN(C)C + Br = CC(CCCBr)CN(C)C,-69,-23
C=CCC(C)CN(C)C + Br = CC(Br)CC(C)CN(C)C,-85,-36
C=CCC(C)CN(C)C + C=CC=C = CC(CC1CC=CCC1)CN(C)C,-163,-99
C=CCC(C)CN(C)C + O = CC(CCCO)CN(C)C,-32,22
C=CCC(C)CN(C)C + C = C=CC + CC(C)CN(C)C,11,3